Computed conformers (gas phase, atoms numbered as in the SMILES, hydrogens last, from a machine-learned potential, ±0.004 eV):

**CCO[C@@H]1[C@@H]([C@@H](C)c2ccc3onnc3c2)CNC[C@@H]1C(=O)OC**

conformer,shape,energy above the lowest (eV)
1,C1-C2-O3-C4 176°; C2-O3-C4-C5 -165°; C4-C5-C6-C7 -87°; C5-C6-C8-C9 88°; C19-C20-C21-O22 -43°; O3 on C4 equatorial; C6 on C5 equatorial; C21 on C20 axial,0.000
2,C1-C2-O3-C4 172°; C2-O3-C4-C5 -166°; C4-C5-C6-C7 59°; C5-C6-C8-C9 72°; C19-C20-C21-O22 -42°; O3 on C4 equatorial; C6 on C5 equatorial; C21 on C20 axial,0.022
3,C1-C2-O3-C4 172°; C2-O3-C4-C5 -168°; C4-C5-C6-C7 -87°; C5-C6-C8-C9 89°; C19-C20-C21-O22 128°; O3 on C4 equatorial; C6 on C5 equatorial; C21 on C20 axial,0.074
4,C1-C2-O3-C4 81°; C2-O3-C4-C5 -160°; C4-C5-C6-C7 68°; C5-C6-C8-C9 72°; C19-C20-C21-O22 -44°; O3 on C4 equatorial; C6 on C5 equatorial; C21 on C20 axial,0.082
5,C1-C2-O3-C4 171°; C2-O3-C4-C5 -168°; C4-C5-C6-C7 -84°; C5-C6-C8-C9 -87°; C19-C20-C21-O22 131°; O3 on C4 equatorial; C6 on C5 equatorial; C21 on C20 axial,0.083

**CCO[C@@H]1[C@@H]([C@H](C)c2ccc3onnc3c2)CNC[C@H]1C(=O)OC**

conformer,shape,energy above the lowest (eV)
1,C1-C2-O3-C4 164°; C2-O3-C4-C5 -162°; C4-C5-C6-C7 -174°; C5-C6-C8-C9 -94°; C19-C20-C21-O22 67°; O3 on C4 equatorial; C6 on C5 equatorial; C21 on C20 equatorial,0.000
2,C1-C2-O3-C4 166°; C2-O3-C4-C5 -160°; C4-C5-C6-C7 -173°; C5-C6-C8-C9 82°; C19-C20-C21-O22 -107°; O3 on C4 equatorial; C6 on C5 equatorial; C21 on C20 equatorial,0.021
3,C1-C2-O3-C4 177°; C2-O3-C4-C5 61°; C4-C5-C6-C7 -168°; C5-C6-C8-C9 89°; C19-C20-C21-O22 47°; O3 on C4 equatorial; C6 on C5 equatorial; C21 on C20 equatorial,0.049
4,C1-C2-O3-C4 -178°; C2-O3-C4-C5 65°; C4-C5-C6-C7 -67°; C5-C6-C8-C9 62°; C19-C20-C21-O22 53°; O3 on C4 equatorial; C6 on C5 equatorial; C21 on C20 equatorial,0.112

**CCO[C@@H]1[C@@H](C(C)(C)CC#N)[C@@H]2COCCC[C@@]12OC**

conformer,shape,energy above the lowest (eV)
1,C1-C2-O3-C4 -179°; C2-O3-C4-C5 -166°; C4-C5-C6-C7 55°; C5-C6-C9-C10 -178°; C17-C18-O19-C20 56°,0.000
2,C1-C2-O3-C4 -179°; C2-O3-C4-C5 -173°; C4-C5-C6-C7 172°; C5-C6-C9-C10 -62°; C17-C18-O19-C20 70°,0.020
3,C1-C2-O3-C4 180°; C2-O3-C4-C5 -166°; C4-C5-C6-C7 -60°; C5-C6-C9-C10 179°; C17-C18-O19-C20 57°,0.030
4,C1-C2-O3-C4 80°; C2-O3-C4-C5 -164°; C4-C5-C6-C7 -168°; C5-C6-C9-C10 -61°; C17-C18-O19-C20 55°,0.045
5,C1-C2-O3-C4 -180°; C2-O3-C4-C5 -166°; C4-C5-C6-C7 178°; C5-C6-C9-C10 -179°; C17-C18-O19-C20 57°,0.052

**CCO[C@@H]1[C@@H](C(C)(C)CC#N)[C@@H]2COCCC[C@]12OC**

conformer,shape,energy above the lowest (eV)
1,C1-C2-O3-C4 176°; C2-O3-C4-C5 -167°; C4-C5-C6-C7 52°; C5-C6-C9-C10 179°; C17-C18-O19-C20 -63°,0.000
2,C1-C2-O3-C4 -72°; C2-O3-C4-C5 -151°; C4-C5-C6-C7 -68°; C5-C6-C9-C10 -76°; C17-C18-O19-C20 73°,0.013
3,C1-C2-O3-C4 -180°; C2-O3-C4-C5 -169°; C4-C5-C6-C7 -176°; C5-C6-C9-C10 75°; C17-C18-O19-C20 111°,0.023
4,C1-C2-O3-C4 -177°; C2-O3-C4-C5 -172°; C4-C5-C6-C7 -168°; C5-C6-C9-C10 -63°; C17-C18-O19-C20 -178°,0.051
5,C1-C2-O3-C4 -175°; C2-O3-C4-C5 -173°; C4-C5-C6-C7 -61°; C5-C6-C9-C10 178°; C17-C18-O19-C20 112°,0.063

**CCO[C@@H]1[C@@H](C(C)(C)CC#N)[C@H]2COCCC[C@@]21OC**

conformer,shape,energy above the lowest (eV)
1,C1-C2-O3-C4 -180°; C2-O3-C4-C5 -82°; C4-C5-C6-C7 -70°; C5-C6-C9-C10 -74°; C17-C18-O19-C20 -57°,0.000
2,C1-C2-O3-C4 -177°; C2-O3-C4-C5 -81°; C4-C5-C6-C7 174°; C5-C6-C9-C10 -74°; C17-C18-O19-C20 -57°,0.017
3,C1-C2-O3-C4 -178°; C2-O3-C4-C5 -166°; C4-C5-C6-C7 170°; C5-C6-C9-C10 64°; C17-C18-O19-C20 -60°,0.041
4,C1-C2-O3-C4 -176°; C2-O3-C4-C5 -170°; C4-C5-C6-C7 -68°; C5-C6-C9-C10 179°; C17-C18-O19-C20 -58°,0.048
5,C1-C2-O3-C4 -177°; C2-O3-C4-C5 -170°; C4-C5-C6-C7 52°; C5-C6-C9-C10 173°; C17-C18-O19-C20 -59°,0.076

**CCO[C@@H]1[C@H](C(C)(C)CC#N)[C@@H]2COCCC[C@@]12OC**

conformer,shape,energy above the lowest (eV)
1,C1-C2-O3-C4 -178°; C2-O3-C4-C5 -158°; C4-C5-C6-C7 72°; C5-C6-C9-C10 180°; C17-C18-O19-C20 54°,0.000
2,C1-C2-O3-C4 -76°; C2-O3-C4-C5 -121°; C4-C5-C6-C7 71°; C5-C6-C9-C10 180°; C17-C18-O19-C20 53°,0.048
3,C1-C2-O3-C4 -75°; C2-O3-C4-C5 -127°; C4-C5-C6-C7 -49°; C5-C6-C9-C10 -51°; C17-C18-O19-C20 55°,0.079
4,C1-C2-O3-C4 175°; C2-O3-C4-C5 -103°; C4-C5-C6-C7 71°; C5-C6-C9-C10 -175°; C17-C18-O19-C20 54°,0.093